**Calculated heats of reaction (isolated molecules, 298.15 K, from a machine-learned potential, ±0.7 kcal/mol)**

| reaction | reaction enthalpy (kcal/mol) | ΔG (kcal/mol) |
| --- | --- | --- |
| CN(C[N+](=O)[O-])C(=O)CCN + C (methane) → CCC(=O)N(C)C[N+](=O)[O-] + CN (methylamine) | 6.1 | 3.7 |
| CN(C[N+](=O)[O-])C(=O)CCN + 3 [H][H] (hydrogen) → CN(CN)C(=O)CCN + 2 O (water) | -104.7 | -101.9 |
| CN(C[N+](=O)[O-])C(=O)CCN + ClCl (chlorine) → CN(C[N+](=O)[O-])C(=O)CC(N)Cl + Cl (hydrogen chloride) | -33.1 | -32.2 |
| CN(C[N+](=O)[O-])C(=O)CCN + O (water) → CNC[N+](=O)[O-] + NCCC(=O)O | 2.8 | 0.8 |
| CN(C[N+](=O)[O-])C(=O)CCN + ClCl (chlorine) → NCCC(=O)N(CCl)C[N+](=O)[O-] + Cl (hydrogen chloride) | -29.3 | -28.5 |
| CN(C[N+](=O)[O-])C(=O)CCN + C (methane) → CC(=O)N(C)C[N+](=O)[O-] + CCN (ethylamine) | 4.4 | 1.8 |
| CN(C[N+](=O)[O-])C(=O)CCO → CN(C[N+](=O)[O-])C(=O)CC=O + [H][H] (hydrogen) | 21.6 | 12.3 |
| CN(C[N+](=O)[O-])C(=O)CCO → C=CC(=O)N(C)C[N+](=O)[O-] + O (water) | 12.3 | 0.4 |
| CN(C[N+](=O)[O-])C(=O)CCO + ClCl (chlorine) → CN(C(=O)CCO)C(Cl)[N+](=O)[O-] + Cl (hydrogen chloride) | -22.7 | -22.1 |
| CN(C[N+](=O)[O-])C(=O)CCO + 3 [H][H] (hydrogen) → CN(CN)C(=O)CCO + 2 O (water) | -105.0 | -102.0 |
| CN(C[N+](=O)[O-])C(=O)CCO + ClCl (chlorine) → O=C(CCO)N(CCl)C[N+](=O)[O-] + Cl (hydrogen chloride) | -28.4 | -27.9 |
| CN(C[N+](=O)[O-])C(=O)CCO + O (water) → CNC[N+](=O)[O-] + O=C(O)CCO | 2.9 | 0.9 |
| CN(C[N+](=O)[O-])C(=O)CCO + C (methane) → CC(=O)N(C)C[N+](=O)[O-] + CCO (ethanol) | 5.1 | 2.1 |
| CN(C[N+](=O)[O-])C(=O)CCO + C (methane) → CCCO (1-propanol) + CN(C=O)C[N+](=O)[O-] | 10.6 | 7.5 |
| CN(C[N+](=O)[O-])C(=O)CCc1ccccc1 + C (methane) → CC(=O)N(C)C[N+](=O)[O-] + CCc1ccccc1 (ethylbenzene) | 3.3 | -0.2 |
| CN(C[N+](=O)[O-])C(=O)CCc1ccccc1 + ClCl (chlorine) → O=C(CCc1ccccc1)N(CCl)C[N+](=O)[O-] + Cl (hydrogen chloride) | -28.9 | -28.0 |
| CN(C[N+](=O)[O-])C(=O)CCc1ccccc1 + C (methane) → CCC(=O)N(C)C[N+](=O)[O-] + Cc1ccccc1 (toluene) | 3.1 | -0.6 |
| CN(C[N+](=O)[O-])C(=O)CCc1ccccc1 + O[N+](=O)[O-] (nitric acid) → CN(C[N+](=O)[O-])C(=O)CCc1ccccc1[N+](=O)[O-] + O (water) | -28.8 | -27.0 |
| CN(C[N+](=O)[O-])C(=O)CCc1ccccc1 + O (water) → CNC[N+](=O)[O-] + O=C(O)CCc1ccccc1 | 2.7 | 0.4 |
| CN(C[N+](=O)[O-])C(=O)CCc1ccccc1 + ClCl (chlorine) → CN(C[N+](=O)[O-])C(=O)CCc1ccccc1Cl + Cl (hydrogen chloride) | -30.6 | -29.7 |
| CN(C[N+](=O)[O-])C(=O)CCc1ccccc1 + O[N+](=O)[O-] (nitric acid) → CN(C[N+](=O)[O-])C(=O)CCc1cccc([N+](=O)[O-])c1 + O (water) | -31.1 | -29.3 |
| CN(C[N+](=O)[O-])C(=O)CCc1ccccc1 + 3 [H][H] (hydrogen) → CN(CN)C(=O)CCc1ccccc1 + 2 O (water) | -106.3 | -103.2 |
| CN(C[N+](=O)[O-])C(=O)CN + C (methane) → CC(=O)N(C)C[N+](=O)[O-] + CN (methylamine) | 4.5 | 2.6 |
| CN(C[N+](=O)[O-])C(=O)CN + O (water) → CNC[N+](=O)[O-] + NCC(=O)O (glycine) | 2.4 | 0.5 |
| CN(C[N+](=O)[O-])C(=O)CN + ClCl (chlorine) → NCC(=O)N(CCl)C[N+](=O)[O-] + Cl (hydrogen chloride) | -28.6 | -28.1 |
| CN(C[N+](=O)[O-])C(=O)CN + ClCl (chlorine) → CN(C[N+](=O)[O-])C(=O)C(N)Cl + Cl (hydrogen chloride) | -31.8 | -30.7 |
| CN(C[N+](=O)[O-])C(=O)CN + C (methane) → CCN (ethylamine) + CN(C=O)C[N+](=O)[O-] | 8.0 | 6.0 |
| CN(C[N+](=O)[O-])C(=O)CN + 3 [H][H] (hydrogen) → CN(CN)C(=O)CN + 2 O (water) | -104.8 | -102.2 |
| CN(C[N+](=O)[O-])C(=O)CS(C)(=O)=O + O (water) → CNC[N+](=O)[O-] + CS(=O)(=O)CC(=O)O | 4.5 | 2.4 |
| CN(C[N+](=O)[O-])C(=O)CS(C)(=O)=O + C (methane) → CCS(C)(=O)=O + CN(C=O)C[N+](=O)[O-] | 5.5 | 2.5 |
| CN(C[N+](=O)[O-])C(=O)CS(C)(=O)=O + C (methane) → CC(=O)N(C)C[N+](=O)[O-] + CS(C)(=O)=O (dimethyl sulfone) | 0.9 | -1.5 |
| CN(C[N+](=O)[O-])C(=O)CS(C)(=O)=O + ClCl (chlorine) → CN(C[N+](=O)[O-])C(=O)CS(=O)(=O)CCl + Cl (hydrogen chloride) | -21.9 | -21.5 |
| CN(C[N+](=O)[O-])C(=O)CS(C)(=O)=O + 3 [H][H] (hydrogen) → CN(CN)C(=O)CS(C)(=O)=O + 2 O (water) | -107.9 | -104.4 |
| CN(C[N+](=O)[O-])C(=O)CS(C)(=O)=O + ClCl (chlorine) → CS(=O)(=O)CC(=O)N(CCl)C[N+](=O)[O-] + Cl (hydrogen chloride) | -28.7 | -27.7 |
| CN(C[N+](=O)[O-])C(=O)C[N+](=O)[O-] + 3 [H][H] (hydrogen) → CN(C[N+](=O)[O-])C(=O)CN + 2 O (water) | -110.0 | -106.8 |
| CN(C[N+](=O)[O-])C(=O)C[N+](=O)[O-] + O (water) → CNC[N+](=O)[O-] + O=C(O)C[N+](=O)[O-] | 2.5 | 0.7 |
| CN(C[N+](=O)[O-])C(=O)C[N+](=O)[O-] + C (methane) → CC(=O)N(C)C[N+](=O)[O-] + C[N+](=O)[O-] (nitromethane) | -3.0 | -5.7 |
| CN(C[N+](=O)[O-])C(=O)C[N+](=O)[O-] + C (methane) → CC[N+](=O)[O-] + CN(C=O)C[N+](=O)[O-] | 0.3 | -2.2 |
| CN(C[N+](=O)[O-])C(=O)C[N+](=O)[O-] + ClCl (chlorine) → CN(C[N+](=O)[O-])C(=O)C(Cl)[N+](=O)[O-] + Cl (hydrogen chloride) | -21.4 | -20.3 |
| CN(C[N+](=O)[O-])C(=O)C[N+](=O)[O-] + ClCl (chlorine) → CN(C(=O)C[N+](=O)[O-])C(Cl)[N+](=O)[O-] + Cl (hydrogen chloride) | -22.8 | -21.6 |
| CN(C[N+](=O)[O-])C(=O)C[N+](=O)[O-] + 3 [H][H] (hydrogen) → CN(CN)C(=O)C[N+](=O)[O-] + 2 O (water) | -107.8 | -104.1 |